## Electron affinities of radicals (computed, isolated molecules, 298.15 K, ±2 kJ/mol)

radical,anion,electron affinity (kJ/mol)
[NH]c1ccc(C(O)Cc2cccs2)cc1,[NH-]c1ccc(C(O)Cc2cccs2)cc1,188
Nc1ccc(C([O])Cc2cccs2)cc1,Nc1ccc(C([O-])Cc2cccs2)cc1,241
[O]C(=O)C(O)CS,O=C([O-])C(O)CS,406
O=C(O)[C](O)CS,O=C(O)[C-](O)CS,153
O=C(O)C(O)C[S],O=C(O)C(O)C[S-],289
[O]C(=O)C(O)Cc1ccco1,O=C([O-])C(O)Cc1ccco1,397
O=C(O)[C](O)Cc1ccco1,O=C(O)[C-](O)Cc1ccco1,133
[O]C(=O)CC(O)CS,O=C([O-])CC(O)CS,386
O=C(O)[CH]C(O)CS,O=C(O)[CH-]C(O)CS,222
O=C(O)CC(O)C[S],O=C(O)CC(O)C[S-],290
[O]C(=O)CC(O)O,O=C([O-])CC(O)O,397
O=C(O)[CH]C(O)O,O=C(O)[CH-]C(O)O,229
[O]C(=O)CC(O)c1ccncc1,O=C([O-])CC(O)c1ccncc1,408
O=C(O)[CH]C(O)c1ccncc1,O=C(O)[CH-]C(O)c1ccncc1,244
[O]C(=O)CCC(O)CO,O=C([O-])CCC(O)CO,395
O=C(O)[CH]CC(O)CO,O=C(O)[CH-]CC(O)CO,228
[O]C(CO)CCC(=O)O,O=C(O)CCC([O-])CO,256
O=C[CH]C(O)C(F)(F)F,O=C[CH-]C(O)C(F)(F)F,270
[O]C(CC=O)C(F)(F)F,O=CCC([O-])C(F)(F)F,300